Conformers (calculated, isolated molecules, atoms numbered as in the SMILES, hydrogens last, ±0.004 eV)

N#C[C@H](O)C(=O)OCN:

conformer: shape | relative energy (eV)
1: C2-C3-O4-H11 -108°; C2-C3-C5-O6 116°; C3-C5-O7-C8 177°; C5-O7-C8-N9 -175°; O7-C8-N9-H14 62°; hydrogen bond O4-H···O6 2.05 Å | 0.000
2: C2-C3-O4-H11 -73°; C2-C3-C5-O6 -90°; C3-C5-O7-C8 -178°; C5-O7-C8-N9 179°; O7-C8-N9-H14 -63° | 0.116

N#C[C@H](O)C(=O)OC[N+](=O)[O-]:

1: C2-C3-O4-H13 -107°; C2-C3-C5-O6 117°; C3-C5-O7-C8 -176°; C5-O7-C8-N9 78°; O7-C8-N9-O10 -5°; hydrogen bond O4-H···O6 2.12 Å | 0.000
2: C2-C3-O4-H13 -97°; C2-C3-C5-O6 114°; C3-C5-O7-C8 174°; C5-O7-C8-N9 -77°; O7-C8-N9-O10 6°; hydrogen bond O4-H···O6 2.18 Å | 0.033
3: C2-C3-O4-H13 -70°; C2-C3-C5-O6 -102°; C3-C5-O7-C8 176°; C5-O7-C8-N9 -80°; O7-C8-N9-O10 -176° | 0.104